Relaxed molecules: calculated positions (Å); atoms in no particular order

atom x y z
H1 -0.822 0.602 1.976
O2 3.335 0.224 -1.050
C3 1.688 0.778 0.605
H4 0.504 0.930 3.082
C5 1.003 -0.314 1.410
Si6 -2.716 -0.440 -1.563
H7 -0.271 -0.679 3.083
H8 -0.514 -0.888 -2.951
H9 -3.433 0.404 -2.534
C10 2.188 0.281 -0.725
C11 0.044 0.157 2.467
O12 1.244 -0.118 -1.637
H13 1.009 1.617 0.469
H14 2.561 1.119 1.160
N15 -0.081 -0.012 -1.157
O16 1.246 -1.481 1.215
C17 -0.900 -0.481 -2.016
H18 -2.836 0.111 -0.205
H19 -3.251 -1.811 -1.626

Bonds of each atom but hydrogen, with their lengths:
O2: C10 1.194
C3: C5 1.520, C10 1.505, H13 1.088, H14 1.089
C5: C3 1.520, C11 1.503, O16 1.208
Si6: H9 1.473, C17 1.872, H18 1.470, H19 1.473
C10: O2 1.194, C3 1.505, O12 1.372
C11: H1 1.090, H4 1.090, C5 1.503, H7 1.085
O12: C10 1.372, N15 1.413
N15: O12 1.413, C17 1.276
O16: C5 1.208
C17: Si6 1.872, H8 1.090, N15 1.276

Double bonds: O2=C10, C5=O16, N15=C17

N15=C17 E: O12 and Si6 on opposite sides

SMILES: CC(=O)CC(=O)O/N=C/[SiH3]

Atoms in the order of the SMILES: C11, C5, O16, C3, C10, O2, O12, N15, C17, Si6

---

atom x y z
S1 2.100 -2.681 -0.058
H2 2.852 -4.737 -1.131
H3 -0.940 -0.661 -0.727
C4 -2.059 0.959 1.338
C5 2.285 -3.159 -2.557
C6 2.490 -3.746 -1.344
C7 1.649 -1.428 -1.149
O8 1.061 0.759 -1.762
H9 -3.481 2.165 2.367
C10 -0.780 1.038 0.543
O11 -0.223 2.099 0.329
C12 -0.232 -0.264 0.007
H13 2.476 -3.657 -3.496
H14 -0.193 -0.990 0.823
H15 0.794 1.612 -1.401
C16 1.801 -1.824 -2.445
H17 -0.733 3.112 2.428
C18 -2.514 2.299 1.886
H19 -2.820 0.522 0.684
H20 1.579 -1.174 -3.276
N21 -1.566 2.773 2.891
H22 -2.652 2.996 1.054
H23 -1.957 3.552 3.400
C24 1.136 -0.110 -0.651
H25 -1.907 0.253 2.158
H26 1.834 0.294 0.091

Bonds of each atom but hydrogen, with their lengths:
S1: C6 1.715, C7 1.722
C4: C10 1.508, C18 1.518, H19 1.094, H25 1.093
C5: C6 1.363, H13 1.080, C16 1.424
C6: S1 1.715, H2 1.076, C5 1.363
C7: S1 1.722, C16 1.364, C24 1.499
O8: H15 0.964, C24 1.412
C10: C4 1.508, O11 1.217, C12 1.511
O11: C10 1.217
C12: H3 1.094, C10 1.511, H14 1.093, C24 1.526
C16: C5 1.424, C7 1.364, H20 1.078
C18: C4 1.518, H9 1.088, N21 1.461, H22 1.094
N21: H17 1.012, C18 1.461, H23 1.009
C24: C7 1.499, O8 1.412, C12 1.526, H26 1.096

Double bond: C10=O11
Aromatic bonds: S1:C6, S1:C7, C5:C6, C5:C16, C7:C16

C24 [C@H]: H26, O8, C7 anticlockwise seen from C12

SMILES: NCCC(=O)C[C@H](O)c1cccs1

Atoms in the order of the SMILES: N21, C18, C4, C10, O11, C12, C24, O8, C7, C16, C5, C6, S1

---

atom x y z
H1 0.067 -2.247 0.670
C2 -0.605 -0.226 0.650
H3 1.014 -1.131 1.691
H4 1.669 1.314 -0.338
S5 -0.656 1.151 1.511
H6 3.189 0.648 -0.963
Br7 -1.844 1.569 -1.956
S8 1.640 -1.086 -0.638
C9 0.485 -1.245 0.750
H10 2.803 0.494 0.762
O11 -1.503 -0.610 -0.278
C12 -2.505 0.290 -0.656
H13 -3.273 -0.290 -1.150
H14 -2.868 0.866 0.189
C15 2.387 0.504 -0.243

Bonds of each atom but hydrogen, with their lengths:
C2: S5 1.625, C9 1.495, O11 1.347
S5: C2 1.625
Br7: C12 1.940
S8: C9 1.813, C15 1.801
C9: H1 1.089, C2 1.495, H3 1.086, S8 1.813
O11: C2 1.347, C12 1.399
C12: Br7 1.940, O11 1.399, H13 1.082, H14 1.085
C15: H4 1.087, H6 1.087, S8 1.801, H10 1.088

Double bond: C2=S5

SMILES: CSCC(=S)OCBr

Atoms in the order of the SMILES: C15, S8, C9, C2, S5, O11, C12, Br7